## Bond lengths and angles (computed, gas phase, atoms numbered as in the SMILES, hydrogens last)

### C=CO[C@@H](/C=C\CCO)c1ccc(F)cc1

bond     length (Å)
C1=C2    1.331
C2-O3    1.362
O3-C4    1.431
C4-C5    1.500
C5=C6    1.336
C6-C7    1.499
C7-C8    1.528
C8-O9    1.412
C4-C10   1.511
C10:C11  1.392
C11:C12  1.390
C12:C13  1.383
C13-F14  1.343
C13:C15  1.383
C15:C16  1.390
C16:C10  1.392

angle        value (degrees)
C1-C2-O3     128.1
C2-O3-C4     116.7
O3-C4-C5     105.5
O3-C4-C10    112.4
C5-C4-C10    110.8
C4-C5-C6     125.6
C5-C6-C7     126.9
C6-C7-C8     110.7
C7-C8-O9     112.2
C4-C10-C11   121.3
C4-C10-C16   119.3
C11-C10-C16  119.3
C10-C11-C12  120.6
C11-C12-C13  118.6

### C=CO[C@@H](/C=C\CCl)C(=O)O

bond    length (Å)
C1=C2   1.330
C2-O3   1.368
O3-C4   1.420
C4-C5   1.503
C5=C6   1.332
C6-C7   1.489
C7-Cl8  1.802
C4-C9   1.532
C9=O10  1.198
C9-O11  1.334

angle       value (degrees)
C1-C2-O3    127.3
C2-O3-C4    116.9
O3-C4-C5    111.1
O3-C4-C9    107.5
C5-C4-C9    111.2
C4-C5-C6    125.1
C5-C6-C7    124.6
C6-C7-Cl8   109.6
C4-C9-O10   121.2
C4-C9-O11   115.9
O10-C9-O11  122.9